## Effects of one substituent (computed, isolated molecules, 298.15 K, from a machine-learned potential, ±3 kJ/mol)

### Bond dissociation enthalpy

{"substituent": "mercapto", "molecule": "O=C(CS)SCO", "product": "O=C(CS)S[CH]O + [H]", "bond_dissociation_enthalpy_kj_per_mol": 386.6}
{"substituent": "oxiranyl", "molecule": "O=C(CC1CO1)SCO", "product": "O=C(CC1CO1)S[CH]O + [H]", "bond_dissociation_enthalpy_kj_per_mol": 386.7}
{"substituent": "H", "molecule": "CC(=O)SCO", "product": "CC(=O)S[CH]O + [H]", "bond_dissociation_enthalpy_kj_per_mol": 386.9}
{"substituent": "fluoromethyl", "molecule": "O=C(CCF)SCO", "product": "O=C(CCF)S[CH]O + [H]", "bond_dissociation_enthalpy_kj_per_mol": 387.2}
{"substituent": "4-cyanophenyl", "molecule": "N#Cc1ccc(CC(=O)SCO)cc1", "product": "N#Cc1ccc(CC(=O)S[CH]O)cc1 + [H]", "bond_dissociation_enthalpy_kj_per_mol": 387.5}
{"substituent": "dimethylamino", "molecule": "CN(C)CC(=O)SCO", "product": "CN(C)CC(=O)S[CH]O + [H]", "bond_dissociation_enthalpy_kj_per_mol": 388.0}
{"substituent": "4-nitrophenyl", "molecule": "O=C(Cc1ccc([N+](=O)[O-])cc1)SCO", "product": "O=C(Cc1ccc([N+](=O)[O-])cc1)S[CH]O + [H]", "bond_dissociation_enthalpy_kj_per_mol": 388.3}

{"substituent": "methylthio", "molecule": "COP(=O)(O)OCSC", "product": "[CH3] + CSCOP([O])(=O)O", "bond_dissociation_enthalpy_kj_per_mol": 337.0}
{"substituent": "aminomethyl", "molecule": "COP(=O)(O)OCCN", "product": "[CH3] + NCCOP([O])(=O)O", "bond_dissociation_enthalpy_kj_per_mol": 374.3}
{"substituent": "cyclopropyl", "molecule": "COP(=O)(O)OCC1CC1", "product": "[CH3] + [O]P(=O)(O)OCC1CC1", "bond_dissociation_enthalpy_kj_per_mol": 377.4}
{"substituent": "dimethylamino", "molecule": "COP(=O)(O)OCN(C)C", "product": "[CH3] + CN(C)COP([O])(=O)O", "bond_dissociation_enthalpy_kj_per_mol": 378.4}
{"substituent": "dimethylphosphino", "molecule": "COP(=O)(O)OCP(C)C", "product": "[CH3] + CP(C)COP([O])(=O)O", "bond_dissociation_enthalpy_kj_per_mol": 378.5}
{"substituent": "tert-butyl", "molecule": "COP(=O)(O)OCC(C)(C)C", "product": "[CH3] + CC(C)(C)COP([O])(=O)O", "bond_dissociation_enthalpy_kj_per_mol": 378.5}
{"substituent": "H", "molecule": "COP(=O)(O)OC", "product": "[CH3] + COP([O])(=O)O", "bond_dissociation_enthalpy_kj_per_mol": 378.8}
{"substituent": "dihydroxyboryl", "molecule": "COP(=O)(O)OCB(O)O", "product": "[CH3] + [O]P(=O)(O)OCB(O)O", "bond_dissociation_enthalpy_kj_per_mol": 379.5}
{"substituent": "methoxymethyl", "molecule": "COCCOP(=O)(O)OC", "product": "COCCOP([O])(=O)O + [CH3]", "bond_dissociation_enthalpy_kj_per_mol": 380.0}
{"substituent": "propargyl", "molecule": "C#CCCOP(=O)(O)OC", "product": "C#CCCOP([O])(=O)O + [CH3]", "bond_dissociation_enthalpy_kj_per_mol": 380.3}
{"substituent": "4-methoxyphenyl", "molecule": "COc1ccc(COP(=O)(O)OC)cc1", "product": "COc1ccc(COP([O])(=O)O)cc1 + [CH3]", "bond_dissociation_enthalpy_kj_per_mol": 381.3}
{"substituent": "propynyl", "molecule": "CC#CCOP(=O)(O)OC", "product": "CC#CCOP([O])(=O)O + [CH3]", "bond_dissociation_enthalpy_kj_per_mol": 381.7}
{"substituent": "4-methylphenyl", "molecule": "COP(=O)(O)OCc1ccc(C)cc1", "product": "[CH3] + Cc1ccc(COP([O])(=O)O)cc1", "bond_dissociation_enthalpy_kj_per_mol": 382.3}
{"substituent": "4-aminophenyl", "molecule": "COP(=O)(O)OCc1ccc(N)cc1", "product": "[CH3] + Nc1ccc(COP([O])(=O)O)cc1", "bond_dissociation_enthalpy_kj_per_mol": 382.6}
{"substituent": "benzyl", "molecule": "COP(=O)(O)OCCc1ccccc1", "product": "[CH3] + [O]P(=O)(O)OCCc1ccccc1", "bond_dissociation_enthalpy_kj_per_mol": 383.1}
{"substituent": "4-fluorophenyl", "molecule": "COP(=O)(O)OCc1ccc(F)cc1", "product": "[CH3] + [O]P(=O)(O)OCc1ccc(F)cc1", "bond_dissociation_enthalpy_kj_per_mol": 383.3}
{"substituent": "fluoromethyl", "molecule": "COP(=O)(O)OCCF", "product": "[CH3] + [O]P(=O)(O)OCCF", "bond_dissociation_enthalpy_kj_per_mol": 383.4}
{"substituent": "4-pyridyl", "molecule": "COP(=O)(O)OCc1ccncc1", "product": "[CH3] + [O]P(=O)(O)OCc1ccncc1", "bond_dissociation_enthalpy_kj_per_mol": 383.5}
{"substituent": "4-cyanophenyl", "molecule": "COP(=O)(O)OCc1ccc(C#N)cc1", "product": "[CH3] + N#Cc1ccc(COP([O])(=O)O)cc1", "bond_dissociation_enthalpy_kj_per_mol": 384.3}
{"substituent": "methoxy", "molecule": "COCOP(=O)(O)OC", "product": "COCOP([O])(=O)O + [CH3]", "bond_dissociation_enthalpy_kj_per_mol": 384.7}
{"substituent": "4-chlorophenyl", "molecule": "COP(=O)(O)OCc1ccc(Cl)cc1", "product": "[CH3] + [O]P(=O)(O)OCc1ccc(Cl)cc1", "bond_dissociation_enthalpy_kj_per_mol": 384.9}
{"substituent": "acetoxy", "molecule": "COP(=O)(O)OCOC(C)=O", "product": "[CH3] + CC(=O)OCOP([O])(=O)O", "bond_dissociation_enthalpy_kj_per_mol": 384.9}
{"substituent": "phenyl", "molecule": "COP(=O)(O)OCc1ccccc1", "product": "[CH3] + [O]P(=O)(O)OCc1ccccc1", "bond_dissociation_enthalpy_kj_per_mol": 385.1}
{"substituent": "allyl", "molecule": "C=CCCOP(=O)(O)OC", "product": "C=CCCOP([O])(=O)O + [CH3]", "bond_dissociation_enthalpy_kj_per_mol": 385.1}
{"substituent": "4-nitrophenyl", "molecule": "COP(=O)(O)OCc1ccc([N+](=O)[O-])cc1", "product": "[CH3] + [O]P(=O)(O)OCc1ccc([N+](=O)[O-])cc1", "bond_dissociation_enthalpy_kj_per_mol": 386.2}
{"substituent": "trifluoromethyl", "molecule": "COP(=O)(O)OCC(F)(F)F", "product": "[CH3] + [O]P(=O)(O)OCC(F)(F)F", "bond_dissociation_enthalpy_kj_per_mol": 386.6}
{"substituent": "cyano", "molecule": "COP(=O)(O)OCC#N", "product": "[CH3] + N#CCOP([O])(=O)O", "bond_dissociation_enthalpy_kj_per_mol": 386.7}
{"substituent": "4-(trifluoromethyl)phenyl", "molecule": "COP(=O)(O)OCc1ccc(C(F)(F)F)cc1", "product": "[CH3] + [O]P(=O)(O)OCc1ccc(C(F)(F)F)cc1", "bond_dissociation_enthalpy_kj_per_mol": 386.8}
{"substituent": "phenoxy", "molecule": "COP(=O)(O)OCOc1ccccc1", "product": "[CH3] + [O]P(=O)(O)OCOc1ccccc1", "bond_dissociation_enthalpy_kj_per_mol": 386.9}
{"substituent": "difluoromethyl", "molecule": "COP(=O)(O)OCC(F)F", "product": "[CH3] + [O]P(=O)(O)OCC(F)F", "bond_dissociation_enthalpy_kj_per_mol": 387.0}
{"substituent": "hydroxy", "molecule": "COP(=O)(O)OCO", "product": "[CH3] + [O]P(=O)(O)OCO", "bond_dissociation_enthalpy_kj_per_mol": 389.5}
{"substituent": "chloro", "molecule": "COP(=O)(O)OCCl", "product": "[CH3] + [O]P(=O)(O)OCCl", "bond_dissociation_enthalpy_kj_per_mol": 389.7}
{"substituent": "acetyl", "molecule": "COP(=O)(O)OCC(C)=O", "product": "[CH3] + CC(=O)COP([O])(=O)O", "bond_dissociation_enthalpy_kj_per_mol": 389.9}
{"substituent": "2-oxopropyl", "molecule": "COP(=O)(O)OCCC(C)=O", "product": "[CH3] + CC(=O)CCOP([O])(=O)O", "bond_dissociation_enthalpy_kj_per_mol": 390.3}
{"substituent": "2-hydroxyethyl", "molecule": "COP(=O)(O)OCCCO", "product": "[CH3] + [O]P(=O)(O)OCCCO", "bond_dissociation_enthalpy_kj_per_mol": 391.0}
{"substituent": "formyl", "molecule": "COP(=O)(O)OCC=O", "product": "[CH3] + [O]P(=O)(O)OCC=O", "bond_dissociation_enthalpy_kj_per_mol": 391.8}
{"substituent": "carboxy", "molecule": "COP(=O)(O)OCC(=O)O", "product": "[CH3] + [O]P(=O)(O)OCC(=O)O", "bond_dissociation_enthalpy_kj_per_mol": 391.9}
{"substituent": "trifluoromethoxy", "molecule": "COP(=O)(O)OCOC(F)(F)F", "product": "[CH3] + [O]P(=O)(O)OCOC(F)(F)F", "bond_dissociation_enthalpy_kj_per_mol": 392.6}
{"substituent": "hydroxymethyl", "molecule": "COP(=O)(O)OCCO", "product": "[CH3] + [O]P(=O)(O)OCCO", "bond_dissociation_enthalpy_kj_per_mol": 394.8}
{"substituent": "nitro", "molecule": "COP(=O)(O)OC[N+](=O)[O-]", "product": "[CH3] + [O]P(=O)(O)OC[N+](=O)[O-]", "bond_dissociation_enthalpy_kj_per_mol": 396.9}

### Hydrolysis of the C(=O)-O bond with O

{"substituent": "acetamido", "molecule": "CC(=O)NC(N)C(=O)OCN(C)C", "product": "CC(=O)NC(N)C(=O)O + CN(C)CO", "reaction_enthalpy_kj_per_mol": 3.5}
{"substituent": "acetyl", "molecule": "CC(=O)C(N)C(=O)OCN(C)C", "product": "CC(=O)C(N)C(=O)O + CN(C)CO", "reaction_enthalpy_kj_per_mol": 8.7}
{"substituent": "carbamoyl", "molecule": "CN(C)COC(=O)C(N)C(N)=O", "product": "CN(C)CO + NC(=O)C(N)C(=O)O", "reaction_enthalpy_kj_per_mol": 9.0}
{"substituent": "aminomethyl", "molecule": "CN(C)COC(=O)C(N)CN", "product": "CN(C)CO + NCC(N)C(=O)O", "reaction_enthalpy_kj_per_mol": 9.9}
{"substituent": "formyl", "molecule": "CN(C)COC(=O)C(N)C=O", "product": "CN(C)CO + NC(C=O)C(=O)O", "reaction_enthalpy_kj_per_mol": 14.7}
{"substituent": "amino", "molecule": "CN(C)COC(=O)C(N)N", "product": "CN(C)CO + NC(N)C(=O)O", "reaction_enthalpy_kj_per_mol": 14.9}
{"substituent": "vinyl", "molecule": "C=CC(N)C(=O)OCN(C)C", "product": "C=CC(N)C(=O)O + CN(C)CO", "reaction_enthalpy_kj_per_mol": 16.1}
{"substituent": "carboxy", "molecule": "CN(C)COC(=O)C(N)C(=O)O", "product": "CN(C)CO + NC(C(=O)O)C(=O)O", "reaction_enthalpy_kj_per_mol": 16.6}
{"substituent": "H", "molecule": "CN(C)COC(=O)CN", "product": "CN(C)CO + NCC(=O)O", "reaction_enthalpy_kj_per_mol": 17.0}
{"substituent": "ethyl", "molecule": "CCC(N)C(=O)OCN(C)C", "product": "CCC(N)C(=O)O + CN(C)CO", "reaction_enthalpy_kj_per_mol": 17.8}
{"substituent": "methyl", "molecule": "CC(N)C(=O)OCN(C)C", "product": "CC(N)C(=O)O + CN(C)CO", "reaction_enthalpy_kj_per_mol": 17.9}
{"substituent": "cyclopropyl", "molecule": "CN(C)COC(=O)C(N)C1CC1", "product": "CN(C)CO + NC(C(=O)O)C1CC1", "reaction_enthalpy_kj_per_mol": 18.1}
{"substituent": "hydroxymethyl", "molecule": "CN(C)COC(=O)C(N)CO", "product": "CN(C)CO + NC(CO)C(=O)O", "reaction_enthalpy_kj_per_mol": 18.2}
{"substituent": "hydroxy", "molecule": "CN(C)COC(=O)C(N)O", "product": "CN(C)CO + NC(O)C(=O)O", "reaction_enthalpy_kj_per_mol": 18.2}
{"substituent": "benzyl", "molecule": "CN(C)COC(=O)C(N)Cc1ccccc1", "product": "CN(C)CO + NC(Cc1ccccc1)C(=O)O", "reaction_enthalpy_kj_per_mol": 20.1}
{"substituent": "ethynyl", "molecule": "C#CC(N)C(=O)OCN(C)C", "product": "C#CC(N)C(=O)O + CN(C)CO", "reaction_enthalpy_kj_per_mol": 20.3}
{"substituent": "tert-butyl", "molecule": "CN(C)COC(=O)C(N)C(C)(C)C", "product": "CC(C)(C)C(N)C(=O)O + CN(C)CO", "reaction_enthalpy_kj_per_mol": 20.5}
{"substituent": "dimethylamino", "molecule": "CN(C)COC(=O)C(N)N(C)C", "product": "CN(C)C(N)C(=O)O + CN(C)CO", "reaction_enthalpy_kj_per_mol": 20.8}
{"substituent": "methylthio", "molecule": "CSC(N)C(=O)OCN(C)C", "product": "CN(C)CO + CSC(N)C(=O)O", "reaction_enthalpy_kj_per_mol": 21.0}
{"substituent": "methoxy", "molecule": "COC(N)C(=O)OCN(C)C", "product": "CN(C)CO + COC(N)C(=O)O", "reaction_enthalpy_kj_per_mol": 21.0}
{"substituent": "fluoro", "molecule": "CN(C)COC(=O)C(N)F", "product": "CN(C)CO + NC(F)C(=O)O", "reaction_enthalpy_kj_per_mol": 21.4}
{"substituent": "mercapto", "molecule": "CN(C)COC(=O)C(N)S", "product": "CN(C)CO + NC(S)C(=O)O", "reaction_enthalpy_kj_per_mol": 21.5}
{"substituent": "isopropyl", "molecule": "CC(C)C(N)C(=O)OCN(C)C", "product": "CC(C)C(N)C(=O)O + CN(C)CO", "reaction_enthalpy_kj_per_mol": 21.5}
{"substituent": "chloro", "molecule": "CN(C)COC(=O)C(N)Cl", "product": "CN(C)CO + NC(Cl)C(=O)O", "reaction_enthalpy_kj_per_mol": 22.7}
{"substituent": "trifluoromethyl", "molecule": "CN(C)COC(=O)C(N)C(F)(F)F", "product": "CN(C)CO + NC(C(=O)O)C(F)(F)F", "reaction_enthalpy_kj_per_mol": 23.4}
{"substituent": "bromo", "molecule": "CN(C)COC(=O)C(N)Br", "product": "CN(C)CO + NC(Br)C(=O)O", "reaction_enthalpy_kj_per_mol": 23.4}
{"substituent": "phenyl", "molecule": "CN(C)COC(=O)C(N)c1ccccc1", "product": "CN(C)CO + NC(C(=O)O)c1ccccc1", "reaction_enthalpy_kj_per_mol": 24.4}
{"substituent": "methylsulfonyl", "molecule": "CN(C)COC(=O)C(N)S(C)(=O)=O", "product": "CN(C)CO + CS(=O)(=O)C(N)C(=O)O", "reaction_enthalpy_kj_per_mol": 25.0}
{"substituent": "cyano", "molecule": "CN(C)COC(=O)C(N)C#N", "product": "CN(C)CO + N#CC(N)C(=O)O", "reaction_enthalpy_kj_per_mol": 27.8}
{"substituent": "nitro", "molecule": "CN(C)COC(=O)C(N)[N+](=O)[O-]", "product": "CN(C)CO + NC(C(=O)O)[N+](=O)[O-]", "reaction_enthalpy_kj_per_mol": 29.3}